**Bonds broken and formed (computed, gas phase, 298.15 K, bond dissociation enthalpies in kJ/mol, ±1.9 kJ/mol)**

FC(F)(F)CBr + CCl → CC(Br)C(F)(F)F + Cl; broken C-H in FC(F)(F)CBr 421.2, C-Cl in CCl 349.7; formed C-C in CC(Br)C(F)(F)F 383.6, H-Cl in Cl 431.1; ΔH 770.9 - 814.7 = -43.8 kJ/mol

FC(F)(F)OCBr + Cl → ClCBr + OC(F)(F)F; broken C-O in FC(F)(F)OCBr 393.9, Cl-H in Cl 431.1; formed C-Cl in ClCBr 332.8, O-H in OC(F)(F)F 500.1; ΔH 825.0 - 832.9 = -7.9 kJ/mol

FC(F)CBr + Cl → FC(F)CCl + Br; broken C-Br in FC(F)CBr 293.3, Cl-H in Cl 431.1; formed C-Cl in FC(F)CCl 350.5, Br-H in Br 364.7; ΔH 724.4 - 715.2 = 9.2 kJ/mol

C#CCC#CCC=O + ClCl → Cl + C#CC(Cl)C#CCC=O; broken H-C in C#CCC#CCC=O 337.8, Cl-Cl in ClCl 242.0; formed H-Cl in Cl 431.1, C-Cl in C#CC(Cl)C#CCC=O 244.7; ΔH 579.8 - 675.8 = -96.0 kJ/mol